# Enthalpies of homolysis of CC(C)(C)C(N)C(=O)NCC#N (calculated, gas phase, 298.15 K, ±0.5 kcal/mol)

| bond | radicals formed | enthalpy of homolysis (kcal/mol) |
| --- | --- | --- |
| C-C | [CH3] + C[C](C)C(N)C(=O)NCC#N | 85.5 |
| C-C | C[C](C)C + N#CCNC(=O)[CH]N | 73.4 |
| C-N | CC(C)(C)[CH]C(=O)NCC#N + [NH2] | 82.9 |
| C-C | CC(C)(C)[CH]N + N#CCN[C]=O | 84.2 |
| C-N | CC(C)(C)C(N)[C]=O + N#CC[NH] | 97.7 |
| C-N | CC(C)(C)C(N)C([NH])=O + [CH2]C#N | 87.1 |
| C-C | [CH2]NC(=O)C(N)C(C)(C)C + [C]#N | 110.3 |
| C-H | [CH2]C(C)(C)C(N)C(=O)NCC#N + [H] | 101.1 |
| C-H | CC(C)(C)[C](N)C(=O)NCC#N + [H] | 85.8 |
| N-H | CC(C)(C)C([NH])C(=O)NCC#N + [H] | 100.6 |
| N-H | CC(C)(C)C(N)C(=O)[N]CC#N + [H] | 111.0 |
| C-H | CC(C)(C)C(N)C(=O)N[CH]C#N + [H] | 84.9 |